Computed bonds broken and formed (gas phase, 298.15 K, bond dissociation enthalpies in kcal/mol, from a machine-learned potential, ±0.6 kcal/mol)

COc1ccc2ccc(Br)nc2c1 + N -> CON + Brc1ccc2ccccc2n1; broken O-C in COc1ccc2ccc(Br)nc2c1 103.7, N-H in N 107.2; formed O-N in CON 55.3, C-H in Brc1ccc2ccccc2n1 112.9; ΔH 210.9 - 168.2 = 42.7 kcal/mol

CC(C)(CC(=O)O)c1ccccc1 + Br -> CC(C)(Br)CC(=O)O + c1ccccc1; broken C-C in CC(C)(CC(=O)O)c1ccccc1 97.0, Br-H in Br 87.2; formed C-Br in CC(C)(Br)CC(=O)O 69.4, C-H in c1ccccc1 112.6; ΔH 184.2 - 182.0 = 2.2 kcal/mol